# Conformers, calculated (isolated molecules, atoms numbered as in the SMILES, hydrogens last, ±0.4 kJ/mol)

## SC1=C[C@H]([C@H]2CO2)C1

conformer: shape, relative energy (kJ/mol)
1: H9-S1-C2-C3 -1°; C3-C4-C5-C6 106°, 0.00
2: H9-S1-C2-C3 178°; C3-C4-C5-C6 106°, 0.11
3: H9-S1-C2-C3 -1°; C3-C4-C5-C6 -20°, 0.41
4: H9-S1-C2-C3 -180°; C3-C4-C5-C6 -21°, 1.02
5: H9-S1-C2-C3 -1°; C3-C4-C5-C6 -139°, 2.20

## SC1=C[C@H]([C@@H]2CO2)C1

1: H9-S1-C2-C3 0°; C3-C4-C5-C6 156°, 0.00
2: H9-S1-C2-C3 1°; C3-C4-C5-C6 27°, 1.68
3: H9-S1-C2-C3 172°; C3-C4-C5-C6 25°, 1.71
4: H9-S1-C2-C3 178°; C3-C4-C5-C6 -73°, 3.38

## S[C@H]1C=C(Br)C1

1: H7-S1-C2-C3 -47°, 0.00
2: H7-S1-C2-C3 -179°, 2.38

## S[C@H]1C=C(c2ccco2)C1

1: H11-S1-C2-C3 -45°; C3-C4-C5-C6 179°, 0.00
2: H11-S1-C2-C3 180°; C3-C4-C5-C6 180°, 3.08
3: H11-S1-C2-C3 -48°; C3-C4-C5-C6 0°, 3.99
4: H11-S1-C2-C3 -179°; C3-C4-C5-C6 2°, 7.01

## S[C@H]1C=CC1

1: H6-S1-C2-C3 -46°, 0.00
2: H6-S1-C2-C3 75°, 3.58

## [SiH3]C1=C[C@H]([C@H]2CO2)C1

1: C3-C4-C5-C6 106°, 0.00
2: C3-C4-C5-C6 -18°, 0.23
3: C3-C4-C5-C6 -137°, 0.79